Distorted molecules: calculated positions (Å) and forces (kJ/mol/Å, ±0.9); atoms in the order of the SMILES, hydrogens last

## CN(C)[C@](N)(C#N)CC=O

Energy above the relaxed shape: 43.1 kJ/mol

21
positions, forces
C -0.199 2.072 -0.753 35.1 -60.4 -51.8
N 0.438 0.748 -0.679 -85.3 -33.7 -3.7
C 1.764 0.845 -0.161 116.9 295.8 -10.8
C -0.371 -0.224 0.081 -78.9 51.1 -27.3
N -1.704 -0.427 -0.513 42.1 -18.5 -2.3
C -0.597 0.263 1.474 -25.5 98.4 154.3
N -0.713 0.753 2.535 19.1 -79.1 -154.7
C 0.330 -1.568 0.164 -103.5 -61.0 -97.7
C -0.580 -2.672 0.729 13.5 618.3 158.6
O -0.634 -3.707 0.259 -21.8 -599.6 -233.5
H -1.186 1.978 -1.181 -11.5 4.9 -20.6
H 0.404 2.719 -1.384 0.0 -10.1 -11.0
H -0.290 2.543 0.202 -3.1 34.4 90.6
H 1.800 1.178 0.897 -3.0 -17.2 -23.0
H 2.349 -0.014 -0.280 47.5 -142.5 -12.7
H 2.331 1.642 -0.751 -81.1 -87.4 69.5
H -2.289 0.402 -0.488 24.4 -10.2 20.4
H -1.578 -0.665 -1.493 4.0 -3.7 14.4
H 0.629 -1.867 -0.846 -3.1 1.0 15.6
H 1.185 -1.528 0.771 117.7 20.2 80.5
H -1.237 -2.349 1.546 -3.5 -0.4 45.0

## CBP(C)C

Energy above the relaxed shape: 168.7 kJ/mol

15
positions, forces
C 0.932 1.086 -1.773 279.3 328.3 -19.4
B -0.199 0.989 -0.771 -277.1 16.9 -78.1
P -0.206 0.208 0.866 72.2 -67.7 89.9
C 1.130 -1.133 1.001 -265.0 37.2 -852.0
C -1.822 -0.587 1.327 85.7 111.9 -702.4
H 1.144 2.249 -1.961 -86.7 -188.8 17.0
H 0.779 0.714 -2.789 1.0 -27.5 34.9
H 1.938 0.890 -1.344 -50.0 -80.7 -56.4
H -1.295 1.527 -1.148 106.6 -58.6 70.5
H 1.293 -1.378 1.917 109.4 -177.1 524.1
H 1.995 -0.776 0.435 9.4 24.6 61.5
H 0.787 -2.029 0.223 64.2 171.6 245.8
H -2.566 0.149 1.137 -59.8 91.0 -34.1
H -2.049 -1.373 0.566 22.5 3.7 130.3
H -1.880 -0.732 2.274 -11.7 -185.1 568.5

## N#CCN1CC1

Energy above the relaxed shape: 52.6 kJ/mol

12
positions, forces
N 2.133 0.383 -1.484 3.5 1.2 -1.9
C 1.023 0.073 -1.398 -4.0 0.3 0.7
C -0.391 -0.308 -1.219 -3.8 0.1 -2.7
N -0.887 -0.237 0.145 18.7 -12.2 2.1
C -0.367 0.833 0.992 16.0 2.2 1.1
C 0.045 -0.574 1.216 326.5 -77.5 -104.4
H -0.515 -1.328 -1.581 0.2 -0.1 0.9
H -0.999 0.345 -1.844 -0.1 0.2 -0.4
H 0.378 1.496 0.570 -1.4 -0.2 0.2
H -1.099 1.293 1.638 -0.7 1.1 1.2
H -0.382 -1.144 2.025 14.4 -9.0 -0.9
H 1.264 -0.883 0.884 -369.1 93.9 104.1

## CCC/C(CC)=N\O

Energy above the relaxed shape: 947.5 kJ/mol

21
positions, forces
C 0.119 2.415 1.767 25.3 130.2 447.7
C -0.084 1.344 0.753 -1508.3 1595.0 0.6
C 0.612 0.365 0.750 1172.4 -1552.3 102.7
C 0.137 -0.614 -0.592 515.0 589.1 399.7
C -0.515 -1.679 -0.134 -671.4 -688.7 60.4
C -1.300 -2.661 -1.444 1947.4 537.6 66.5
N 0.629 -0.371 -1.695 64.8 -17.9 -371.0
O 1.540 0.706 -1.801 34.6 -10.3 -187.1
H 0.070 1.976 2.854 -52.6 38.2 -158.2
H 1.199 2.728 1.885 -95.3 32.1 -95.6
H -0.656 3.319 1.798 186.0 -187.0 -49.2
H -1.326 1.191 0.839 254.2 -20.5 -24.7
H -0.077 1.975 -0.142 23.2 -57.2 -65.5
H 0.735 -0.228 1.847 -102.6 80.5 -269.6
H 1.669 0.778 0.785 -35.3 -109.0 -107.3
H 0.015 -2.322 0.578 51.8 7.7 -61.9
H -1.412 -1.454 0.504 64.4 52.5 -51.8
H -0.101 -3.001 -1.894 -400.2 96.7 33.6
H -1.640 -3.348 -1.094 -718.6 -1351.8 690.1
H -1.753 -2.017 -1.835 -642.7 857.8 -643.3
H 1.832 0.694 -2.798 -112.2 -22.8 284.0